Bond dissociation enthalpies, computed (gas phase, 298.15 K, ±2 kJ/mol)

CC(=O)Nc1cccc(C(=O)CS(C)(=O)=O)c1

| bond | radicals formed | bond dissociation enthalpy (kJ/mol) |
| --- | --- | --- |
| C-C | [CH3] + CS(=O)(=O)CC(=O)c1cccc(N[C]=O)c1 | 370.6 |
| C-N | C[C]=O + CS(=O)(=O)CC(=O)c1cccc([NH])c1 | 352.9 |
| C-N | CC([NH])=O + CS(=O)(=O)CC(=O)c1c[c]ccc1 | 462.0 |
| C-C | CC(=O)Nc1c[c]ccc1 + CS(=O)(=O)C[C]=O | 424.2 |
| C-C | CC(=O)Nc1cccc([C]=O)c1 + [CH2]S(C)(=O)=O | 360.0 |
| C-S | [CH2]C(=O)c1cccc(NC(C)=O)c1 + C[S](=O)=O | 271.2 |
| C-S | CC(=O)Nc1cccc(C(=O)C[S](=O)=O)c1 + [CH3] | 311.6 |
| C-H | [CH2]C(=O)Nc1cccc(C(=O)CS(C)(=O)=O)c1 + [H] | 409.8 |
| N-H | CC(=O)[N]c1cccc(C(=O)CS(C)(=O)=O)c1 + [H] | 410.0 |
| C-H | CC(=O)Nc1[c]ccc(C(=O)CS(C)(=O)=O)c1 + [H] | 474.7 |
| C-H | CC(=O)Nc1c[c]cc(C(=O)CS(C)(=O)=O)c1 + [H] | 472.3 |
| C-H | CC(=O)Nc1cc[c]c(C(=O)CS(C)(=O)=O)c1 + [H] | 473.1 |
| C-H | CC(=O)Nc1cccc(C(=O)[CH]S(C)(=O)=O)c1 + [H] | 416.8 |
| C-H | [CH2]S(=O)(=O)CC(=O)c1cccc(NC(C)=O)c1 + [H] | 437.8 |
| C-H | CC(=O)Nc1[c]c(C(=O)CS(C)(=O)=O)ccc1 + [H] | 468.0 |

c1ccc2c(c1)CCOCN2

| bond | radicals formed | bond dissociation enthalpy (kJ/mol) |
| --- | --- | --- |
| C-H | [c]1ccc2c(c1)CCOCN2 + [H] | 474.1 |
| C-H | [c]1ccc2c(c1)NCOCC2 + [H] | 471.6 |
| C-H | [c]1cccc2c1NCOCC2 + [H] | 472.4 |
| C-H | [c]1cccc2c1CCOCN2 + [H] | 469.8 |
| C-H | [CH]1COCNc2ccccc21 + [H] | 374.8 |
| C-H | [CH]1Cc2ccccc2NCO1 + [H] | 403.4 |
| C-H | [CH]1Nc2ccccc2CCO1 + [H] | 393.7 |
| N-H | c1ccc2c(c1)CCOC[N]2 + [H] | 384.7 |